## Geometry (calculated, gas phase, Å, at the energy minimum)

50
C19H29NO
H 3.10 -1.62 0.30
C 1.87 2.19 -1.61
H 4.83 0.16 0.42
C -4.87 0.42 0.91
H -1.47 -3.72 -2.51
H 1.31 0.66 0.63
C -3.28 0.46 3.18
H 0.67 1.06 -2.99
H 1.17 2.55 -0.85
C -2.68 0.33 1.93
C -3.49 0.31 0.79
H 2.63 2.17 0.99
H -0.32 0.31 -1.02
C 0.71 -1.35 1.01
H -1.15 -1.94 1.88
C 0.67 -0.10 -1.22
H -6.53 0.63 2.26
C 3.50 1.85 0.42
N 0.42 -1.36 -1.90
C -0.79 -1.16 1.21
H -0.82 0.99 1.13
C -0.87 -3.03 -3.10
H 1.82 2.92 -2.42
C -0.81 -1.71 -2.36
H 1.20 -1.94 -2.15
H -1.31 -1.31 0.26
O -1.81 -1.03 -2.18
H -1.39 -2.87 -4.04
C -5.46 0.55 2.17
H -5.11 0.66 4.28
H 0.10 -3.46 -3.29
H -3.05 0.20 -0.19
C 2.89 -0.61 -0.05
C 3.80 0.37 0.69
C -4.66 0.56 3.30
H 4.34 2.42 0.83
H 0.89 -2.34 0.58
C 1.39 -0.30 0.12
H -5.49 0.40 0.03
H 3.72 0.19 1.77
C -1.19 0.20 1.79
C 1.38 0.86 -2.18
H 3.16 -0.60 -1.11
C 3.30 2.25 -1.04
H -0.71 0.34 2.76
H 2.22 0.35 -2.66
H 3.63 3.29 -1.14
H -2.65 0.47 4.07
H 3.97 1.67 -1.69
H 1.22 -1.34 1.98

Structure: CC(=O)N[C@@H]1CCCCCC[C@@H]1CCCc1ccccc1

30
C9H18N2O
H 1.76 1.00 1.50
C 0.67 -0.72 -1.00
C -1.63 -1.53 1.41
C 1.08 2.71 -2.61
H -1.00 -1.52 -2.02
H -0.93 -2.37 1.47
N 1.32 -0.63 0.29
H -2.60 -1.92 1.71
H -0.52 0.90 -1.77
H -1.56 -0.80 3.41
C 0.88 0.41 1.23
H 0.01 2.84 -2.73
H 1.56 2.78 -3.58
N 0.42 0.57 -1.64
C -1.74 -1.06 -0.06
C 1.45 1.38 -1.99
H -2.68 -1.45 -0.46
H -1.85 0.03 -0.08
H -0.37 -2.55 -0.75
O 2.62 1.06 -1.82
H -1.80 0.45 2.22
H 0.20 1.12 0.74
H 1.38 -1.25 -1.64
H 0.38 0.63 3.29
C -1.24 -0.46 2.43
H 2.30 -0.47 0.10
H 0.81 -1.01 2.82
H 1.48 3.50 -1.98
C -0.63 -1.52 -0.99
C 0.25 -0.12 2.51

Structure: CC(=O)N[C@@H]1CCCCCCN1